Computed isomers (gas phase, 298.15 K):

C8H13FO (±0.8 kJ/mol)

isomer	enthalpy above the lowest of these (kJ/mol)
CC(=O)C[C@@H]1CC[C@H]1CF	0.0
CC(=O)C[C@@H]1CC[C@@H]1CF	1.2

C9H15NO2 (±0.9 kJ/mol)

isomer	enthalpy above the lowest of these (kJ/mol)
C=C[C@@H](CC(=O)O)N/C=C/CC	0.0
C=C[C@@H](CC(=O)O)N/C=C\CC	0.8

C8H14BNO2S (±2 kJ/mol)

isomer	enthalpy above the lowest of these (kJ/mol)
CC[C@@](C)(CB(O)O)c1ccsn1	0.0
OB(O)[C@@H]1CC[C@@H]2S[C@H]3N[C@H]3[C@@H]2C1	94.7

C8H9NO2 (±2 kJ/mol)

isomer	enthalpy above the lowest of these (kJ/mol)
Nc1ccc(CC(=O)O)cc1	0.0
NCc1cccc(C(=O)O)c1	13.6
COC(=O)c1ccc(N)cc1	27.7
COC(=O)c1cccc(N)c1	32.9
COc1ccc(C(N)=O)cc1	51.5
C=C(C)c1ccc(C(N)=O)o1	96.1
C=Cc1ccc(C(=O)OC)[nH]1	97.5
C=CCc1ccc(C(N)=O)o1	123.0
C=Cc1ccc(NC(C)=O)o1	128.2
N#CCc1ccc(CCO)o1	166.4
COCc1ccc(CC#N)o1	215.5
CCc1cccc([N+](=O)[O-])c1	312.0

C9H16OS (±0.9 kJ/mol)

isomer	enthalpy above the lowest of these (kJ/mol)
C=CO[C@@H](/C=C\SC)C(C)C	0.0
C=CO[C@@H](/C=C/SC)C(C)C	7.4

C5H11ClO2 (±1.5 kJ/mol)

isomer	enthalpy above the lowest of these (kJ/mol)
CCCC(O)(O)CCl	0.0
OCC[C@@H](O)CCCl	41.9
OCCCC[C@@H](O)Cl	42.9
OCCC[C@@H](O)CCl	43.3

C11H17ClO2 (±1 kJ/mol)

isomer	enthalpy above the lowest of these (kJ/mol)
COC(=O)[C@@H]1C[C@H](C2CC2)CC[C@H]1Cl	0.0
COC(=O)[C@@H]1C[C@H](C2CC2)CC[C@@H]1Cl	2.2
COC(=O)[C@@H]1C[C@@H](C2CC2)CC[C@H]1Cl	3.1
COC(=O)[C@@H]1C[C@@H](C2CC2)CC[C@@H]1Cl	7.8

C6H9NO5 (±0.9 kJ/mol)

isomer	enthalpy above the lowest of these (kJ/mol)
O=C(O)[C@@H]1CCC[C@@H]([N+](=O)[O-])O1	0.0
O=C(O)[C@@H]1CCC[C@H]([N+](=O)[O-])O1	7.3